Calculated positions (Å) and forces (meV/Å, ±9), a distorted molecule. Atoms in the order of the SMILES, hydrogens last

# Cc1ccc([C@@H]2C=C[C@H](B(O)O)C=C2)cc1

Energy above the relaxed shape: 5418 meV

Positions:
C1 1.349 0.894 -4.279
C2 0.652 0.357 -3.098
C3 0.016 -0.833 -3.153
C4 -0.800 -1.164 -2.061
C5 -0.705 -0.433 -0.858
C6 -1.264 -0.991 0.257
C7 -1.904 -0.006 1.157
C8 -1.626 0.405 2.456
C9 -0.371 -0.330 3.225
B10 0.709 0.807 3.160
O11 1.788 0.916 2.216
O12 0.753 1.712 4.172
C13 0.091 -1.407 2.483
C14 -0.126 -1.765 1.193
C15 -0.044 0.596 -0.752
C16 0.588 1.228 -2.017
H17 1.219 0.395 -5.164
H18 0.948 1.958 -4.555
H19 2.352 1.078 -4.175
H20 -0.223 -1.315 -4.027
H21 -1.179 -2.254 -2.133
H22 -1.882 -1.901 0.146
H23 -2.720 0.622 0.768
H24 -2.140 1.134 2.954
H25 -0.713 -0.492 4.238
H26 1.649 0.164 1.509
H27 1.457 2.592 4.045
H28 0.909 -2.177 2.848
H29 0.083 -2.640 0.736
H30 0.025 1.268 0.070
H31 1.202 2.231 -1.930

Forces:
C1 -2090 3557 -404
C2 1535 3649 -480
C3 -2948 -189 3033
C4 1454 -2604 -1383
C5 -3516 -7375 -4162
C6 -456 -4074 7394
C7 -1446 2579 2816
C8 3337 -4771 -2940
C9 -2744 4365 -180
B10 2959 1063 -302
O11 -2579 -2601 -1016
O12 2302 4121 -75
C13 3095 -6193 -2658
C14 -3414 4644 603
C15 6677 11423 -3934
C16 263 -1427 3531
H17 -410 -1777 -2010
H18 438 -1689 679
H19 2567 99 640
H20 431 -1263 -2053
H21 -124 2141 601
H22 -405 859 -714
H23 159 -548 -413
H24 -1250 1764 1061
H25 317 -363 251
H26 515 2118 1935
H27 -3012 -4266 218
H28 -1657 1771 340
H29 1639 -2649 -946
H30 -126 -134 952
H31 -1514 -2235 -386